# Computed enthalpies of isomers of C12H16O (gas phase, 298.15 K, machine-learned potential, ±0.2 kcal/mol)

| isomer | relative enthalpy (kcal/mol) |
| --- | --- |
| COC/C(C)=C/c1ccc(C)cc1 | 0.0 |
| COC/C(C)=C\c1ccc(C)cc1 | 0.3 |